Calculated conformers (isolated molecules, atoms numbered as in the SMILES, hydrogens last, from a machine-learned potential, ±0.1 kcal/mol)

**F[C@H](Cc1cccs1)c1ccncc1**

| conformer | shape | energy above the lowest (kcal/mol) |
| --- | --- | --- |
| 1 | F1-C2-C3-C4 176°; C2-C3-C4-C5 102°; F1-C2-C9-C10 -153° | 0.00 |
| 2 | F1-C2-C3-C4 -67°; C2-C3-C4-C5 75°; F1-C2-C9-C10 21° | 0.42 |
| 3 | F1-C2-C3-C4 177°; C2-C3-C4-C5 -75°; F1-C2-C9-C10 -148° | 0.43 |
| 4 | F1-C2-C3-C4 -65°; C2-C3-C4-C5 77°; F1-C2-C9-C10 -164° | 0.44 |
| 5 | F1-C2-C3-C4 64°; C2-C3-C4-C5 -81°; F1-C2-C9-C10 -161° | 1.14 |

**F[C@H](Cc1ccncc1)OC(F)(F)F**

| conformer | shape | energy above the lowest (kcal/mol) |
| --- | --- | --- |
| 1 | F1-C2-C3-C4 174°; C2-C3-C4-C5 -92°; F1-C2-O10-C11 -91°; C2-O10-C11-F12 -65° | 0.00 |
| 2 | F1-C2-C3-C4 64°; C2-C3-C4-C5 -86°; F1-C2-O10-C11 -89°; C2-O10-C11-F12 -63° | 0.39 |
| 3 | F1-C2-C3-C4 -62°; C2-C3-C4-C5 -94°; F1-C2-O10-C11 -88°; C2-O10-C11-F12 -64° | 0.88 |
| 4 | F1-C2-C3-C4 66°; C2-C3-C4-C5 -85°; F1-C2-O10-C11 78°; C2-O10-C11-F12 -164° | 2.82 |

**F[C@H](Cl)C[C@H]1CO1**

| conformer | shape | energy above the lowest (kcal/mol) |
| --- | --- | --- |
| 1 | F1-C2-C4-C5 -62°; C2-C4-C5-C6 -141° | 0.00 |
| 2 | F1-C2-C4-C5 59°; C2-C4-C5-C6 99° | 1.04 |
| 3 | F1-C2-C4-C5 -63°; C2-C4-C5-C6 92° | 1.20 |
| 4 | F1-C2-C4-C5 -160°; C2-C4-C5-C6 -20° | 1.65 |
| 5 | F1-C2-C4-C5 56°; C2-C4-C5-C6 -156° | 2.00 |

**F[C@H](Cl)C[C@@H]1CO1**

| conformer | shape | energy above the lowest (kcal/mol) |
| --- | --- | --- |
| 1 | F1-C2-C4-C5 -174°; C2-C4-C5-C6 139° | 0.00 |
| 2 | F1-C2-C4-C5 -62°; C2-C4-C5-C6 -91° | 1.11 |
| 3 | F1-C2-C4-C5 61°; C2-C4-C5-C6 -88° | 1.13 |
| 4 | F1-C2-C4-C5 64°; C2-C4-C5-C6 164° | 1.98 |
| 5 | F1-C2-C4-C5 -64°; C2-C4-C5-C6 151° | 2.04 |

**F[C@H](Cl)CS**

| conformer | shape | energy above the lowest (kcal/mol) |
| --- | --- | --- |
| 1 | F1-C2-C4-S5 -66°; C2-C4-S5-H9 64° | 0.00 |
| 2 | F1-C2-C4-S5 -170°; C2-C4-S5-H9 -66° | 0.27 |
| 3 | F1-C2-C4-S5 -65°; C2-C4-S5-H9 -79° | 1.37 |
| 4 | F1-C2-C4-S5 -174°; C2-C4-S5-H9 77° | 1.73 |

**F[C@H](Cl)Cc1ccccc1**

| conformer | shape | energy above the lowest (kcal/mol) |
| --- | --- | --- |
| 1 | F1-C2-C4-C5 -65°; C2-C4-C5-C6 -93° | 0.00 |
| 2 | F1-C2-C4-C5 -172°; C2-C4-C5-C6 -98° | 0.03 |
| 3 | F1-C2-C4-C5 61°; C2-C4-C5-C6 -80° | 0.67 |
| 4 | F1-C2-C4-C5 -62°; C2-C4-C5-C6 -19° | 2.10 |